Bond lengths and angles (calculated, gas phase, atoms numbered as in the SMILES, hydrogens last)

O=S(=O)(Nc1ncon1)c1cccc(CCn2cccn2)c1:

bond: length (Å)
- O1=S2: 1.424
- S2=O3: 1.419
- S2-N4: 1.664
- N4-C5: 1.371
- C5:N6: 1.377
- N6:C7: 1.290
- C7:O8: 1.328
- O8:N9: 1.413
- S2-C10: 1.752
- C10:C11: 1.393
- C11:C12: 1.387
- C12:C13: 1.393
- C13:C14: 1.393
- C14-C15: 1.502
- C15-C16: 1.529
- C16-N17: 1.447
- N17:C18: 1.350
- C18:C19: 1.379
- C19:C20: 1.405
- C20:N21: 1.332
- C14:C22: 1.394
- N9:C5: 1.308
- C22:C10: 1.388
- N21:N17: 1.344

angle: value (degrees)
- O1-S2-O3: 122.6
- O1-S2-N4: 102.7
- O1-S2-C10: 109.7
- O3-S2-N4: 107.6
- O3-S2-C10: 108.5
- N4-S2-C10: 104.1
- S2-N4-C5: 126.3
- N4-C5-N6: 119.3
- N4-C5-N9: 125.1
- N6-C5-N9: 115.5
- C5-N6-C7: 101.1
- N6-C7-O8: 114.9
- C7-O8-N9: 106.2
- O8-N9-C5: 102.3

O=S(=O)(Nc1ncsn1)[C@]12CNCN[C@H]1SC[C@H](/C=N\O)C2:

bond: length (Å)
- O1=S2: 1.424
- S2=O3: 1.429
- S2-N4: 1.676
- N4-C5: 1.390
- C5:N6: 1.370
- N6:C7: 1.306
- C7:S8: 1.701
- S8:N9: 1.646
- S2-C10: 1.832
- C10-C11: 1.541
- C11-N12: 1.454
- N12-C13: 1.443
- C13-N14: 1.469
- N14-C15: 1.439
- C15-S16: 1.845
- S16-C17: 1.799
- C17-C18: 1.526
- C18-C19: 1.502
- C19=N20: 1.276
- N20-O21: 1.404
- C18-C22: 1.527
- N9:C5: 1.310
- C15-C10: 1.543
- C22-C10: 1.534

angle: value (degrees)
- O1-S2-O3: 121.6
- O1-S2-N4: 108.8
- O1-S2-C10: 108.2
- O3-S2-N4: 102.0
- O3-S2-C10: 111.0
- N4-S2-C10: 103.7
- S2-N4-C5: 125.4
- N4-C5-N6: 116.2
- N4-C5-N9: 123.6
- N6-C5-N9: 120.2
- C5-N6-C7: 107.5
- N6-C7-S8: 112.6
- C7-S8-N9: 92.7
- S8-N9-C5: 107.0

O=S(=O)(Nc1ncsn1)[C@]12CNCN[C@H]1SC[C@@H](/C=N\O)C2:

bond: length (Å)
- O1=S2: 1.425
- S2=O3: 1.430
- S2-N4: 1.675
- N4-C5: 1.391
- C5:N6: 1.367
- N6:C7: 1.308
- C7:S8: 1.702
- S8:N9: 1.644
- S2-C10: 1.821
- C10-C11: 1.546
- C11-N12: 1.449
- N12-C13: 1.442
- C13-N14: 1.463
- N14-C15: 1.434
- C15-S16: 1.845
- S16-C17: 1.820
- C17-C18: 1.544
- C18-C19: 1.499
- C19=N20: 1.275
- N20-O21: 1.406
- C18-C22: 1.526
- N9:C5: 1.310
- C15-C10: 1.548
- C22-C10: 1.539

angle: value (degrees)
- O1-S2-O3: 121.2
- O1-S2-N4: 108.9
- O1-S2-C10: 108.4
- O3-S2-N4: 102.3
- O3-S2-C10: 109.9
- N4-S2-C10: 104.8
- S2-N4-C5: 123.5
- N4-C5-N6: 117.4
- N4-C5-N9: 122.3
- N6-C5-N9: 120.3
- C5-N6-C7: 107.2
- N6-C7-S8: 112.8
- C7-S8-N9: 92.6
- S8-N9-C5: 107.1

O=S(=O)(Nc1ncsn1)[C@]12CNCN[C@@H]1SC[C@H](/C=N/O)C2:

bond: length (Å)
- O1=S2: 1.427
- S2=O3: 1.427
- S2-N4: 1.673
- N4-C5: 1.388
- C5:N6: 1.368
- N6:C7: 1.307
- C7:S8: 1.701
- S8:N9: 1.646
- S2-C10: 1.807
- C10-C11: 1.557
- C11-N12: 1.443
- N12-C13: 1.450
- C13-N14: 1.460
- N14-C15: 1.443
- C15-S16: 1.811
- S16-C17: 1.818
- C17-C18: 1.531
- C18-C19: 1.498
- C19=N20: 1.272
- N20-O21: 1.402
- C18-C22: 1.531
- N9:C5: 1.310
- C15-C10: 1.552
- C22-C10: 1.543

angle: value (degrees)
- O1-S2-O3: 121.0
- O1-S2-N4: 102.4
- O1-S2-C10: 110.3
- O3-S2-N4: 108.7
- O3-S2-C10: 109.5
- N4-S2-C10: 103.3
- S2-N4-C5: 125.2
- N4-C5-N6: 116.7
- N4-C5-N9: 123.1
- N6-C5-N9: 120.2
- C5-N6-C7: 107.4
- N6-C7-S8: 112.7
- C7-S8-N9: 92.6
- S8-N9-C5: 107.1

O=S(=O)(Nc1nn[nH]n1)[C@H]1CSC[C@H]2OCN[C@H]21:

bond: length (Å)
- O1=S2: 1.426
- S2=O3: 1.420
- S2-N4: 1.651
- N4-C5: 1.383
- C5:N6: 1.353
- N6:N7: 1.310
- N7:N8: 1.311
- N8:N9: 1.330
- S2-C10: 1.798
- C10-C11: 1.528
- C11-S12: 1.801
- S12-C13: 1.800
- C13-C14: 1.519
- C14-O15: 1.424
- O15-C16: 1.436
- C16-N17: 1.443
- N17-C18: 1.465
- N9:C5: 1.324
- C18-C10: 1.530
- C18-C14: 1.543

angle: value (degrees)
- O1-S2-O3: 121.5
- O1-S2-N4: 104.5
- O1-S2-C10: 108.2
- O3-S2-N4: 108.5
- O3-S2-C10: 107.7
- N4-S2-C10: 105.5
- S2-N4-C5: 122.9
- N4-C5-N6: 120.8
- N4-C5-N9: 125.8
- N6-C5-N9: 113.4
- C5-N6-N7: 105.5
- N6-N7-N8: 105.9
- N7-N8-N9: 115.2
- N8-N9-C5: 99.9

O=S(=O)(Nc1nn[nH]n1)[C@H]1CSC[C@H]2OCN[C@@H]21:

bond: length (Å)
- O1=S2: 1.424
- S2=O3: 1.422
- S2-N4: 1.658
- N4-C5: 1.391
- C5:N6: 1.354
- N6:N7: 1.310
- N7:N8: 1.316
- N8:N9: 1.322
- S2-C10: 1.800
- C10-C11: 1.527
- C11-S12: 1.814
- S12-C13: 1.816
- C13-C14: 1.511
- C14-O15: 1.418
- O15-C16: 1.443
- C16-N17: 1.455
- N17-C18: 1.459
- N9:C5: 1.325
- C18-C10: 1.514
- C18-C14: 1.520

angle: value (degrees)
- O1-S2-O3: 122.5
- O1-S2-N4: 105.0
- O1-S2-C10: 105.9
- O3-S2-N4: 107.7
- O3-S2-C10: 109.0
- N4-S2-C10: 105.7
- S2-N4-C5: 120.3
- N4-C5-N6: 123.0
- N4-C5-N9: 124.0
- N6-C5-N9: 113.0
- C5-N6-N7: 105.9
- N6-N7-N8: 105.4
- N7-N8-N9: 115.5
- N8-N9-C5: 100.2